**Reaction thermochemistry, calculated (isolated molecules, 298.15 K, ±0.7 kcal/mol)**

reaction                                                                                        ΔH (kcal/mol)  Gibbs energy of reaction (kcal/mol)
O=C1C=CCC(OC(F)(F)F)C1 + Cl (hydrogen chloride) ⇌ O=C1CC(Cl)CC(OC(F)(F)F)C1                     -11.3          -0.3
O=C1C=CCC(OC(F)(F)F)C1 + Br (hydrogen bromide) ⇌ O=C1CC(Br)CC(OC(F)(F)F)C1                      -13.2          -2.1
O=C1C=CCC(OC(F)(F)F)C1 + CO (methanol) ⇌ COC1(O)C=CCC(OC(F)(F)F)C1                              -6.1           7.2
O=C1C=CCC(OC(F)(F)F)C1 + Cl (hydrogen chloride) ⇌ O=C1CC(OC(F)(F)F)CCC1Cl                       -9.7           1.3
O=C1C=CCC(Oc2ccccc2)C1 + CO (methanol) ⇌ COC1(O)C=CCC(Oc2ccccc2)C1                              -6.9           6.4
O=C1C=CCC(Oc2ccccc2)C1 + ClCl (chlorine) ⇌ O=C1C=CCC(Oc2ccc(Cl)cc2)C1 + Cl (hydrogen chloride)  -28.9          -28.3
O=C1C=CCC(Oc2ccccc2)C1 + NO (hydroxylamine) ⇌ ON=C1C=CCC(Oc2ccccc2)C1 + O (water)               -12.3          -10.6
O=C1C=CCC(Oc2ccccc2)C1 + ClCl (chlorine) ⇌ O=C1C=CC(Cl)C(Oc2ccccc2)C1 + Cl (hydrogen chloride)  -28.5          -28.0
O=C1C=CCC(S)C1 + CO (methanol) ⇌ COC1(O)C=CCC(S)C1                                              -6.1           7.0
O=C1C=CCC(S)C1 + [H][H] (hydrogen) ⇌ O=C1CCCC(S)C1                                              -25.5          -16.7
O=C1C=CCC(S)C1 + O (water) ⇌ O=C1CC(S)CCC1O                                                     -9.0           2.6
O=C1C=CCC(S)C1 + NO (hydroxylamine) ⇌ ON=C1C=CCC(S)C1 + O (water)                               -12.3          -10.8
O=C1C=CCC(c2ccco2)C1 + CO (methanol) ⇌ COC1(O)C=CCC(c2ccco2)C1                                  -6.0           7.1
O=C1C=CCC(c2ccco2)C1 + Cl (hydrogen chloride) ⇌ O=C1CC(c2ccco2)CCC1Cl                           -10.7          0.7
O=C1C=CCC(c2ccco2)C1 + ClCl (chlorine) ⇌ O=C1C=CCC(c2occc2Cl)C1 + Cl (hydrogen chloride)        -26.6          -26.0
O=C1C=CCC(c2ccco2)C1 + [H][H] (hydrogen) ⇌ OC1C=CCC(c2ccco2)C1                                  -11.0          -2.3